Reaction energies (computed, gas phase, 298.15 K, machine-learned potential, ±3 kJ/mol):

reaction: heat of reaction (kJ/mol), Gibbs energy of reaction (kJ/mol)
- O=[N+]([O-])C=C[SiH3] + water (O) ⇌ O=[N+]([O-])C(O)C[SiH3]: -59, -16
- O=[N+]([O-])C=C[SiH3] + water (O) ⇌ O=[N+]([O-])CC(O)[SiH3]: -27, 17
- O=[N+]([O-])C=C[SiH3] + hydrogen chloride (Cl) ⇌ O=[N+]([O-])CC([SiH3])Cl: -47, -6
- O=[N+]([O-])C=C[SiH3] + bromine (BrBr) ⇌ O=[N+]([O-])C(Br)C([SiH3])Br: -87, -42
- O=[N+]([O-])C=Cc1ccc(C(F)(F)F)cc1 + 3 hydrogen ([H][H]) ⇌ NC=Cc1ccc(C(F)(F)F)cc1 + 2 water (O): -465, -450
- O=[N+]([O-])C=Cc1ccc(C(F)(F)F)cc1 + hydrogen chloride (Cl) ⇌ O=[N+]([O-])C(Cl)Cc1ccc(C(F)(F)F)cc1: -41, 5
- O=[N+]([O-])C=Cc1ccc(C(F)(F)F)cc1 + hydrogen chloride (Cl) ⇌ O=[N+]([O-])CC(Cl)c1ccc(C(F)(F)F)cc1: -48, -2
- O=[N+]([O-])C=Cc1ccc(C(F)(F)F)cc1 + chlorine (ClCl) ⇌ O=[N+]([O-])C=Cc1ccc(C(F)(F)F)c(Cl)c1 + hydrogen chloride (Cl): -107, -103
- O=[N+]([O-])C=Cc1ccc(Cl)cc1 + hydrogen chloride (Cl) ⇌ O=[N+]([O-])C(Cl)Cc1ccc(Cl)cc1: -39, 6
- O=[N+]([O-])C=Cc1ccc(Cl)cc1 + water (O) ⇌ O=[N+]([O-])C(O)Cc1ccc(Cl)cc1: -55, -7
- O=[N+]([O-])C=Cc1ccc(Cl)cc1 + hydrogen bromide (Br) ⇌ O=[N+]([O-])C(Br)Cc1ccc(Cl)cc1: -47, 0
- O=[N+]([O-])C=Cc1ccc(Cl)cc1 + hydrogen bromide (Br) ⇌ O=[N+]([O-])CC(Br)c1ccc(Cl)cc1: -56, -10
- O=[N+]([O-])C=Cc1ccc([N+](=O)[O-])cc1 + nitric acid (O[N+](=O)[O-]) ⇌ O=[N+]([O-])C=Cc1ccc([N+](=O)[O-])c([N+](=O)[O-])c1 + water (O): -74, -67
- O=[N+]([O-])C=Cc1ccc([N+](=O)[O-])cc1 + 1,3-butadiene (C=CC=C) ⇌ O=[N+]([O-])c1ccc(C2CC=CCC2[N+](=O)[O-])cc1: -174, -111
- O=[N+]([O-])C=Cc1ccc([N+](=O)[O-])cc1 + methane (C) ⇌ C=C[N+](=O)[O-] + Cc1ccc([N+](=O)[O-])cc1: 22, 10
- O=[N+]([O-])C=Cc1ccc([N+](=O)[O-])cc1 + 3 hydrogen ([H][H]) ⇌ Nc1ccc(C=C[N+](=O)[O-])cc1 + 2 water (O): -472, -458
- O=[N+]([O-])NC=CO + hydrogen chloride (Cl) ⇌ O=[N+]([O-])NCC(O)Cl: -63, -21
- O=[N+]([O-])NC=CO + hydrogen ([H][H]) ⇌ O=[N+]([O-])NCCO: -110, -77
- O=[N+]([O-])NC=CO + water (O) ⇌ O=[N+]([O-])NC(O)CO: -49, -3
- O=[N+]([O-])NC=CO + bromine (BrBr) ⇌ O=[N+]([O-])NC(Br)C(O)Br: -112, -66
- O=[N+]([O-])NC=Cc1ccccc1 + chlorine (ClCl) ⇌ O=[N+]([O-])NC=Cc1cccc(Cl)c1 + hydrogen chloride (Cl): -121, -120
- O=[N+]([O-])NC=Cc1ccccc1 + 1,3-butadiene (C=CC=C) ⇌ O=[N+]([O-])NC1CC=CCC1c1ccccc1: -162, -97
- O=[N+]([O-])NC=Cc1ccccc1 + water (O) ⇌ O=[N+]([O-])NCC(O)c1ccccc1: -38, 9
- O=[N+]([O-])NC=Cc1ccccc1 + chlorine (ClCl) ⇌ O=[N+]([O-])NC=Cc1ccc(Cl)cc1 + hydrogen chloride (Cl): -121, -119